Conformers of C#C[C@@]1(C(C)(C)C[C@H](C)CNC)CCC[C@@H]1F (computed, isolated molecules, atoms numbered as in the SMILES, hydrogens last, ±0.4 kJ/mol)

| conformer | shape | ΔE (kJ/mol) |
| --- | --- | --- |
| 1 | C2-C3-C4-C5 58°; C3-C4-C7-C8 -76°; C4-C7-C8-C9 -104°; C7-C8-C10-N11 -176°; C8-C10-N11-C12 76° | 0.00 |
| 2 | C2-C3-C4-C5 64°; C3-C4-C7-C8 -158°; C4-C7-C8-C9 -71°; C7-C8-C10-N11 -58°; C8-C10-N11-C12 -71° | 3.59 |
| 3 | C2-C3-C4-C5 65°; C3-C4-C7-C8 -160°; C4-C7-C8-C9 -65°; C7-C8-C10-N11 -169°; C8-C10-N11-C12 -179° | 4.29 |
| 4 | C2-C3-C4-C5 -172°; C3-C4-C7-C8 -50°; C4-C7-C8-C9 -61°; C7-C8-C10-N11 -66°; C8-C10-N11-C12 -179° | 6.15 |
| 5 | C2-C3-C4-C5 176°; C3-C4-C7-C8 158°; C4-C7-C8-C9 -171°; C7-C8-C10-N11 -178°; C8-C10-N11-C12 177° | 7.80 |